**Proton affinities of COC(=O)C(O)C(=O)COC(C)=O (computed, isolated molecules, 298.15 K, ±0.02 eV)**

ion formed,atom,proton affinity (eV)
COC(=[OH+])C(O)C(=O)COC(C)=O,O,8.888
COC(=O)C([OH2+])C(=O)COC(C)=O,O,8.683
COC(=O)C(O)C(=O)COC(C)=[OH+],O,8.555